**Proton affinities, computed (isolated molecules, 298.15 K, machine-learned potential, ±0.03 eV)**

OCCC=NCOC(F)(F)F:

{"ion_formed": "OCCC=[NH+]COC(F)(F)F", "atom": "N", "proton_affinity_ev": 9.485}

CS(=O)(=O)CNC(=O)C(CO)C[N+](=O)[O-]:

{"ion_formed": "CS(=O)(=O)CNC(=[OH+])C(CO)C[N+](=O)[O-]", "atom": "O", "proton_affinity_ev": 9.081}
{"ion_formed": "CS(=O)(=O)CNC(=O)C(C[OH2+])C[N+](=O)[O-]", "atom": "O", "proton_affinity_ev": 9.044}
{"ion_formed": "CS(=O)(=[OH+])CNC(=O)C(CO)C[N+](=O)[O-]", "atom": "O", "proton_affinity_ev": 8.678}

OB(O)C=Cc1ccc(F)cc1:

{"ion_formed": "OB([OH2+])C=Cc1ccc(F)cc1", "atom": "O", "proton_affinity_ev": 8.129}

CC(=O)OC(C)c1ccc(C#N)cc1:

{"ion_formed": "CC(=O)OC(C)c1ccc(C#[NH+])cc1", "atom": "N", "proton_affinity_ev": 8.554}
{"ion_formed": "CC(=[OH+])OC(C)c1ccc(C#N)cc1", "atom": "O", "proton_affinity_ev": 8.535}
{"ion_formed": "CC(=O)[OH+]C(C)c1ccc(C#N)cc1", "atom": "O", "proton_affinity_ev": 7.770}

CC(=O)CC(=O)Nc1cccc([N+](=O)[O-])c1:

{"ion_formed": "CC(=O)CC(=[OH+])Nc1cccc([N+](=O)[O-])c1", "atom": "O", "proton_affinity_ev": 9.079}

CN(C)C(O)Cc1ccccc1:

{"ion_formed": "C[NH+](C)C(O)Cc1ccccc1", "atom": "N", "proton_affinity_ev": 10.045}

N#Cc1ccncc1CN:

{"ion_formed": "N#Cc1cc[nH+]cc1CN", "atom": "N", "proton_affinity_ev": 9.450}
{"ion_formed": "N#Cc1ccncc1C[NH3+]", "atom": "N", "proton_affinity_ev": 9.273}
{"ion_formed": "[NH+]#Cc1ccncc1CN", "atom": "N", "proton_affinity_ev": 8.136}

N#Cc1cc[nH]c(=O)c1:

{"ion_formed": "[NH+]#Cc1cc[nH]c(=O)c1", "atom": "N", "proton_affinity_ev": 8.035}

CS(=O)(=O)c1ccc2ccc([N+](=O)[O-])nc2c1:

{"ion_formed": "CS(=O)(=O)c1ccc2ccc([N+](=O)[O-])[nH+]c2c1", "atom": "N", "proton_affinity_ev": 9.062}
{"ion_formed": "CS(=O)(=[OH+])c1ccc2ccc([N+](=O)[O-])nc2c1", "atom": "O", "proton_affinity_ev": 8.361}

C[Si](C)(CS(C)(=O)=O)c1cncnn1:

{"ion_formed": "C[Si](C)(CS(C)(=O)=O)c1cncn[nH+]1", "atom": "N", "proton_affinity_ev": 9.817}
{"ion_formed": "C[Si](C)(CS(C)(=O)=O)c1cnc[nH+]n1", "atom": "N", "proton_affinity_ev": 9.640}
{"ion_formed": "C[Si](C)(CS(C)(=O)=O)c1c[nH+]cnn1", "atom": "N", "proton_affinity_ev": 9.299}

CC(C)C1(CCc2ncon2)CC(NCNN)OO1:

{"ion_formed": "CC(C)C1(CCc2ncon2)CC(NC[NH2+]N)OO1", "atom": "N", "proton_affinity_ev": 10.465}
{"ion_formed": "CC(C)C1(CCc2ncon2)CC(NCN[NH3+])OO1", "atom": "N", "proton_affinity_ev": 10.302}
{"ion_formed": "CC(C)C1(CCc2ncon2)CC([NH2+]CNN)OO1", "atom": "N", "proton_affinity_ev": 10.222}
{"ion_formed": "CC(C)C1(CCc2noc[nH+]2)CC(NCNN)OO1", "atom": "N", "proton_affinity_ev": 9.824}

COC(=O)CNc1cccc(C=O)c1:

{"ion_formed": "COC(=O)C[NH2+]c1cccc(C=O)c1", "atom": "N", "proton_affinity_ev": 9.339}
{"ion_formed": "COC(=O)CNc1cccc(C=[OH+])c1", "atom": "O", "proton_affinity_ev": 8.951}
{"ion_formed": "COC(=[OH+])CNc1cccc(C=O)c1", "atom": "O", "proton_affinity_ev": 8.897}